**Conformers of CC(=O)NCSSC[Si](C)(C)C (calculated, isolated molecules, atoms numbered as in the SMILES, hydrogens last, ±0.1 kcal/mol)**

conformer: shape, ΔE (kcal/mol)
1: C1-C2-N4-C5 22°; C2-N4-C5-S6 72°; N4-C5-S6-S7 52°; C5-S6-S7-C8 -92°; S6-S7-C8-Si9 155°, 0.00
2: C1-C2-N4-C5 -177°; C2-N4-C5-S6 89°; N4-C5-S6-S7 -111°; C5-S6-S7-C8 87°; S6-S7-C8-Si9 -163°, 0.00
3: C1-C2-N4-C5 -170°; C2-N4-C5-S6 85°; N4-C5-S6-S7 58°; C5-S6-S7-C8 -95°; S6-S7-C8-Si9 156°, 0.01
4: C1-C2-N4-C5 -168°; C2-N4-C5-S6 91°; N4-C5-S6-S7 64°; C5-S6-S7-C8 83°; S6-S7-C8-Si9 175°, 0.02
5: C1-C2-N4-C5 172°; C2-N4-C5-S6 -93°; N4-C5-S6-S7 -61°; C5-S6-S7-C8 -83°; S6-S7-C8-Si9 -179°, 0.17